## Proton affinities of C#Cc1ccc(C(F)(F)F)cn1, computed (isolated molecules, 298.15 K, machine-learned potential, ±2 kJ/mol)

{"ion_formed": "C#Cc1ccc(C(F)(F)F)c[nH+]1", "atom": "N", "proton_affinity_kj_per_mol": 897}